Enthalpies of homolysis of CC(C)(C)C1CCN(C(F)(F)F)C(=O)C1 (computed, gas phase, 298.15 K, machine-learned potential, ±3 kJ/mol):

bond,radicals formed,enthalpy of homolysis (kJ/mol)
C-F,CC(C)(C)C1CCN([C](F)F)C(=O)C1 + [F],519
C-H,[CH2]C(C)(C)C1CCN(C(F)(F)F)C(=O)C1 + [H],425
C-H,CC(C)(C)C1[CH]CN(C(F)(F)F)C(=O)C1 + [H],415
C-N,CC(C)(C)C1CC[N]C(=O)C1 + F[C](F)F,414
C-H,CC(C)(C)[C]1CCN(C(F)(F)F)C(=O)C1 + [H],404
C-H,CC(C)(C)C1C[CH]N(C(F)(F)F)C(=O)C1 + [H],393
C-H,CC(C)(C)C1[CH]C(=O)N(C(F)(F)F)CC1 + [H],388
C-C,[CH3] + C[C](C)C1CCN(C(F)(F)F)C(=O)C1,361
C-C,C[C](C)C + O=C1C[CH]CCN1C(F)(F)F,354